## Enthalpies of homolysis, computed (isolated molecules, 298.15 K, ±0.5 kcal/mol)

### CC(C)CN(C)C(=O)CCl

bond: radicals formed, enthalpy of homolysis (kcal/mol)
C-C: methyl radical ([CH3]) + C[CH]CN(C)C(=O)CCl, 88.7
C-C: isopropyl radical (C[CH]C) + [CH2]N(C)C(=O)CCl, 81.5
C-N: [CH2]C(C)C + C[N]C(=O)CCl, 90.9
C-N: CC(C)C[N]C(=O)CCl + methyl radical ([CH3]), 89.4
C-N: C[N]CC(C)C + O=[C]CCl, 90.7
C-C: CC(C)CN(C)[C]=O + [CH2]Cl, 81.3
C-Cl: [CH2]C(=O)N(C)CC(C)C + chlorine atom ([Cl]), 78.8
C-H: [CH2]C(C)CN(C)C(=O)CCl + hydrogen atom ([H]), 101.8
C-H: C[C](C)CN(C)C(=O)CCl + hydrogen atom ([H]), 96.9
C-H: CC(C)[CH]N(C)C(=O)CCl + hydrogen atom ([H]), 94.5
C-H: [CH2]N(CC(C)C)C(=O)CCl + hydrogen atom ([H]), 92.4
C-H: CC(C)CN(C)C(=O)[CH]Cl + hydrogen atom ([H]), 93.9

### NC(=O)c1ccc(CO)o1

C-N: amino radical ([NH2]) + O=[C]c1ccc(CO)o1, 100.3
C-C: N[C]=O + OCc1cc[c]o1, 109.9
C-C: NC(=O)c1cc[c]o1 + [CH2]O, 107.7
C-O: [CH2]c1ccc(C(N)=O)o1 + hydroxyl radical ([OH]), 76.5
N-H: [NH]C(=O)c1ccc(CO)o1 + hydrogen atom ([H]), 112.8
C-H: NC(=O)c1[c]cc(CO)o1 + hydrogen atom ([H]), 121.4
C-H: NC(=O)c1c[c]c(CO)o1 + hydrogen atom ([H]), 120.0
C-H: NC(=O)c1ccc([CH]O)o1 + hydrogen atom ([H]), 82.3
O-H: NC(=O)c1ccc(C[O])o1 + hydrogen atom ([H]), 106.6

### CCOC1Cc2ocnc2CS1

C-C: methyl radical ([CH3]) + [CH2]OC1Cc2ocnc2CS1, 88.3
C-O: ethyl radical ([CH2]C) + [O]C1Cc2ocnc2CS1, 84.1
C-O: CC[O] + [CH]1Cc2ocnc2CS1, 82.0
C-H: [CH2]COC1Cc2ocnc2CS1 + hydrogen atom ([H]), 102.6
C-H: C[CH]OC1Cc2ocnc2CS1 + hydrogen atom ([H]), 95.7
C-H: CCO[C]1Cc2ocnc2CS1 + hydrogen atom ([H]), 93.3
C-H: CCOC1[CH]c2ocnc2CS1 + hydrogen atom ([H]), 87.1
C-H: CCOC1Cc2o[c]nc2CS1 + hydrogen atom ([H]), 118.6
C-H: CCOC1Cc2ocnc2[CH]S1 + hydrogen atom ([H]), 84.7